**Heats of reaction (calculated, gas phase, 298.15 K, machine-learned potential, ±4 kJ/mol)**

| reaction | ΔH (kJ/mol) | ΔG (kJ/mol) |
| --- | --- | --- |
| O=Cc1cccc(C(=O)NCC(=O)O)c1 + water, O = O=C(O)CNC(=O)c1cccc(C(O)O)c1 | -13.3 | 34.8 |